Interaction energies, computed (gas phase, molecules kept rigid in the shapes that they have in contact, zero with the same shapes far apart, ±0.004 eV):

C=C[C@@H](C)N=O and N#Cc1ccccc1 (benzonitrile), N···C

distance (Å),energy (eV)
2.99,-0.122
3.19,-0.208
3.39,-0.228
3.59,-0.216
3.79,-0.193
4.09,-0.153
4.39,-0.118
4.89,-0.075
5.39,-0.048
6.39,-0.022
7.39,-0.012
9.39,-0.004

O=C=O (carbon dioxide) and N#N (nitrogen), C···N

distance (Å),energy (eV)
2.73,-0.004
2.93,-0.033
3.13,-0.039
3.33,-0.036
3.53,-0.030
3.83,-0.021
4.13,-0.014
4.63,-0.008
5.13,-0.004
6.13,-0.002
7.13,-0.001
9.13,0.000

O=C1OC[C@@H]1Cl and c1cc[nH]c1 (pyrrole), C···C

distance (Å),energy (eV)
2.79,-0.205
2.99,-0.352
3.19,-0.386
3.39,-0.366
3.59,-0.325
3.89,-0.257
4.19,-0.198
4.69,-0.128
5.19,-0.084
6.19,-0.042
7.19,-0.023
9.19,-0.009

C[C@@H](O)[C@@H](O)Br and c1ccncc1 (pyridine), H···N

distance (Å),energy (eV)
1.43,-0.162
1.63,-0.418
1.83,-0.473
2.03,-0.444
2.23,-0.384
2.53,-0.289
2.83,-0.211
3.33,-0.123
3.83,-0.073
4.83,-0.030
5.83,-0.014
7.83,-0.005

c1cc[nH]c1 (pyrrole) and CC(N)=O (acetamide), H···O

distance (Å),energy (eV)
1.52,-0.152
1.72,-0.334
1.92,-0.374
2.12,-0.352
2.32,-0.309
2.62,-0.240
2.92,-0.183
3.42,-0.117
3.92,-0.077
4.92,-0.038
5.92,-0.021
7.92,-0.009

CSC (dimethyl sulfide) and CC(N)=O (acetamide), S···H

distance (Å),energy (eV)
2.10,-0.118
2.30,-0.232
2.50,-0.258
2.70,-0.243
2.90,-0.212
3.20,-0.162
3.50,-0.120
4.00,-0.071
4.50,-0.042
5.50,-0.016
6.50,-0.007
8.50,-0.002